# Calculated reaction thermochemistry (isolated molecules, 298.15 K, ±0.8 kcal/mol)

reaction                                                                   type                                                   ΔH (kcal/mol)  Gibbs energy of reaction (kcal/mol)
CC(=O)NC1(C=Nc2ccccc2)CCCCNC1 + C ⇌ CC + O=CNC1(C=Nc2ccccc2)CCCCNC1        exchange of groups with methane                        7.9            7.8
C=Cc1cnc(Br)nc1 + O ⇌ CC(O)c1cnc(Br)nc1                                    addition of water to the C=C bond                      -9.6           1.6
[N-]=[N+]=NC(=O)C=CCC=O + OO ⇌ [N-]=[N+]=NC(=O)C=CCC(=O)O + O              oxidation of the C(=O)-H group with hydrogen peroxide  -88.6          -87.2
COC(=O)c1ccc(Br)cc1 + O[N+](=O)[O-] ⇌ COC(=O)c1ccc(Br)cc1[N+](=O)[O-] + O  nitration of the aromatic ring with nitric acid        -22.1          -20.6
N#CCC(=O)OC(=O)Cc1ccc(Cl)cc1 + O ⇌ N#CCC(=O)O + O=C(O)Cc1ccc(Cl)cc1        hydrolysis of the C(=O)-O bond                         -8.6           -11.0
CC(C)c1ccncc1CO + O[N+](=O)[O-] ⇌ CC(C)c1c(CO)cncc1[N+](=O)[O-] + O        nitration of the aromatic ring with nitric acid        -23.4          -21.8